## Geometry of CC(=O)Oc1cc2ccc(C(C)=O)cc2o1, C12H10O4 (calculated, gas phase, Å, at the energy minimum)

Rotational constants (GHz): 2.003, 0.222, 0.200

26
C12H10O4
C 3.25 1.81 -4.23
C 2.26 2.01 -3.13
O 1.73 3.03 -2.81
O 2.01 0.80 -2.53
C 1.14 0.72 -1.50
C 0.34 1.59 -0.83
C -0.32 0.78 0.15
C -1.26 1.01 1.16
C -1.67 -0.06 1.93
C -1.18 -1.36 1.73
C -1.62 -2.51 2.56
C -2.64 -2.27 3.64
O -1.17 -3.63 2.36
C -0.24 -1.61 0.73
C 0.16 -0.53 -0.03
O 1.06 -0.56 -1.05
H 4.18 1.42 -3.81
H 2.88 1.09 -4.95
H 3.43 2.76 -4.72
H 0.24 2.64 -1.02
H -1.65 2.00 1.33
H -2.40 0.11 2.71
H -2.26 -1.56 4.37
H -3.56 -1.86 3.22
H -2.85 -3.22 4.13
H 0.15 -2.61 0.57